# Calculated reaction enthalpies from bond strengths (gas phase, 298.15 K, bond dissociation enthalpies in kJ/mol, ±3 kJ/mol)

CC(C)(C)COC(=O)c1cccc(C(N)=O)c1 + chloromethane (CCl) → Cc1cccc(C(=O)OCC(C)(C)C)c1 + NC(=O)Cl; broken C-C in CC(C)(C)COC(=O)c1cccc(C(N)=O)c1 422, C-Cl in chloromethane (CCl) 350; formed C-C in Cc1cccc(C(=O)OCC(C)(C)C)c1 433, C-Cl in NC(=O)Cl 353; ΔH 772 - 786 = -14 kJ/mol

CC(C)(C)COC(=O)c1cccc(C=O)c1 + chloromethane (CCl) → acetaldehyde (CC=O) + CC(C)(C)COC(=O)c1cccc(Cl)c1; broken C-C in CC(C)(C)COC(=O)c1cccc(C=O)c1 414, C-Cl in chloromethane (CCl) 350; formed C-C in acetaldehyde (CC=O) 353, C-Cl in CC(C)(C)COC(=O)c1cccc(Cl)c1 405; ΔH 764 - 758 = 6 kJ/mol

CC(C)(C)COC(=O)c1cccc(CN)c1 + hydrogen fluoride (F) → NCc1cccc(F)c1 + CC(C)(C)COC=O; broken C-C in CC(C)(C)COC(=O)c1cccc(CN)c1 451, F-H in hydrogen fluoride (F) 570; formed C-F in NCc1cccc(F)c1 530, C-H in CC(C)(C)COC=O 413; ΔH 1021 - 943 = 78 kJ/mol